Calculated positions (Å), relaxed molecules. Atoms in the order of the SMILES, hydrogens last

atom  x (Å)   y (Å)   z (Å)
C1    -0.514  -1.630  0.809
C2    -0.827  -0.164  0.519
C3    -0.429  0.728   1.693
C4    -0.142  0.281   -0.733
C5    1.255   0.322   -1.010
C6    1.273   0.804   -2.269
F7    2.261   1.070   -3.082
O8    0.068   1.047   -2.755
N9    -0.859  0.702   -1.745
H10   -0.806  -2.267  -0.025
H11   -1.047  -1.961  1.700
H12   0.553   -1.770  0.987
H13   -1.897  -0.056  0.335
H14   0.639   0.645   1.896
H15   -0.655  1.772   1.485
H16   -0.967  0.430   2.592
H17   2.090   0.047   -0.394

Bonds of each atom but hydrogen, with their lengths:
C1: C2 1.527, H10 1.089, H11 1.090, H12 1.091
C2: C1 1.527, C3 1.527, C4 1.495, H13 1.091
C3: C2 1.527, H14 1.090, H15 1.088, H16 1.089
C4: C2 1.495, C5 1.425, N9 1.310
C5: C4 1.425, C6 1.348, H17 1.073
C6: C5 1.348, F7 1.307, O8 1.322
F7: C6 1.307
O8: C6 1.322, N9 1.414
N9: C4 1.310, O8 1.414

Aromatic bonds: C4:C5, C4:N9, C5:C6, C6:O8, O8:N9

SMILES: CC(C)c1cc(F)on1


atom  x (Å)   y (Å)   z (Å)
C1    -1.527  -0.377  1.630
C2    -1.244  -0.440  0.328
C3    -0.218  0.416   -0.331
C4    -0.721  1.180   -1.544
Cl5   -1.401  0.096   -2.789
S6    1.240   -0.568  -0.882
C7    1.899   -0.862  0.762
O8    2.144   0.416   -1.526
H9    -2.282  -1.011  2.069
H10   -1.014  0.314   2.286
H11   -1.774  -1.137  -0.310
H12   0.190   1.150   0.369
H13   0.101   1.719   -2.009
H14   -1.511  1.866   -1.254
H15   2.105   0.098   1.233
H16   2.823   -1.417  0.627
H17   1.189   -1.447  1.342

Bonds of each atom but hydrogen, with their lengths:
C1: C2 1.334, H9 1.079, H10 1.082
C2: C1 1.334, C3 1.490, H11 1.083
C3: C2 1.490, C4 1.519, S6 1.843, H12 1.093
C4: C3 1.519, Cl5 1.785, H13 1.087, H14 1.086
Cl5: C4 1.785
S6: C3 1.843, C7 1.795, O8 1.483
C7: S6 1.795, H15 1.089, H16 1.086, H17 1.088
O8: S6 1.483

Double bonds: C1=C2, S6=O8

SMILES: C=C[C@H](CCl)[S@](C)=O


atom  x (Å)   y (Å)   z (Å)
N1    -2.187  1.095   0.698
C2    -1.957  -0.274  1.074
O3    -1.221  -0.436  2.281
C4    -1.303  -1.041  -0.079
C5    0.056   -0.503  -0.432
C6    0.201   0.504   -1.390
C7    1.448   1.042   -1.687
C8    2.553   0.559   -1.010
F9    3.762   1.072   -1.292
C10   2.457   -0.441  -0.061
C11   1.200   -0.967  0.220
H12   -2.604  1.597   1.470
H13   -1.315  1.557   0.469
H14   -2.922  -0.727  1.291
H15   -0.334  -0.094  2.129
H16   -1.964  -0.982  -0.943
H17   -1.222  -2.085  0.221
H18   -0.673  0.867   -1.912
H19   1.571   1.816   -2.429
H20   3.348   -0.798  0.434
H21   1.110   -1.762  0.950

Bonds of each atom but hydrogen, with their lengths:
N1: C2 1.438, H12 1.011, H13 1.013
C2: N1 1.438, O3 1.423, C4 1.531, H14 1.088
O3: C2 1.423, H15 0.963
C4: C2 1.531, C5 1.504, H16 1.089, H17 1.089
C5: C4 1.504, C6 1.397, C11 1.396
C6: C5 1.397, C7 1.390, H18 1.081
C7: C6 1.390, C8 1.383, H19 1.079
C8: C7 1.383, F9 1.343, C10 1.382
F9: C8 1.343
C10: C8 1.382, C11 1.391, H20 1.080
C11: C5 1.396, C10 1.391, H21 1.083

Aromatic bonds: C5:C6, C5:C11, C6:C7, C7:C8, C8:C10, C10:C11

SMILES: N[C@H](O)Cc1ccc(F)cc1


atom  x (Å)   y (Å)   z (Å)
N1    -2.245  0.324   1.019
C2    -1.751  -0.537  0.110
O3    -2.105  -1.696  0.010
C4    -0.679  0.006   -0.850
O5    -0.353  -0.994  -1.764
C6    0.519   0.484   -0.087
C7    1.714   -0.072  -0.226
N8    2.841   0.434   0.545
O9    3.908   -0.139  0.369
O10   2.667   1.376   1.307
H11   -1.950  1.280   1.063
H12   -2.946  -0.002  1.660
H13   -1.115  0.866   -1.374
H14   -0.889  -1.759  -1.504
H15   0.415   1.317   0.595
H16   1.968   -0.890  -0.874

Bonds of each atom but hydrogen, with their lengths:
N1: C2 1.346, H11 1.001, H12 1.004
C2: N1 1.346, O3 1.216, C4 1.538
O3: C2 1.216
C4: C2 1.538, O5 1.393, C6 1.499, H13 1.097
O5: C4 1.393, H14 0.970
C6: C4 1.499, C7 1.325, H15 1.082
C7: C6 1.325, N8 1.456, H16 1.074
N8: C7 1.456, O9 1.224, O10 1.224
O9: N8 1.224
O10: N8 1.224

Double bonds: C2=O3, C6=C7, N8=O9

SMILES: NC(=O)[C@H](O)/C=C/[N+](=O)[O-]


atom  x (Å)   y (Å)   z (Å)
C1    0.991   0.869   0.609
C2    -0.142  0.580   -0.378
C3    -0.757  -0.743  -0.124
O4    -0.709  -1.620  -1.030
O5    -1.270  -2.833  -0.766
H6    1.796   0.146   0.495
H7    1.395   1.863   0.436
H8    0.635   0.823   1.637
H9    -0.918  1.343   -0.276
H10   0.216   0.604   -1.406
H11   -1.237  -1.033  0.805

Bonds of each atom but hydrogen, with their lengths:
C1: C2 1.530, H6 1.088, H7 1.087, H8 1.089
C2: C1 1.530, C3 1.481, H9 1.093, H10 1.089
C3: C2 1.481, O4 1.262, H11 1.085
O4: C3 1.262, O5 1.362
O5: O4 1.362

Double bond: C3=O4

SMILES: CC/C=[O+]/[O-]


atom  x (Å)   y (Å)   z (Å)
F1    -0.956  1.142   -2.663
C2    -2.132  0.458   -2.365
C3    -1.967  -0.329  -1.090
N4    -1.081  -1.458  -1.305
C5    0.024   -1.553  -0.679
C6    0.651   -0.630  0.301
C7    0.791   0.740   0.072
C8    1.412   1.554   1.012
C9    1.885   0.981   2.178
F10   2.477   1.766   3.091
C11   1.781   -0.375  2.431
C12   1.172   -1.178  1.475
H13   -2.922  1.200   -2.260
H14   -2.345  -0.205  -3.201
H15   -1.667  0.335   -0.277
H16   -2.949  -0.742  -0.847
H17   0.587   -2.466  -0.866
H18   0.434   1.169   -0.853
H19   1.536   2.614   0.848
H20   2.176   -0.782  3.350
H21   1.093   -2.243  1.648

Bonds of each atom but hydrogen, with their lengths:
F1: C2 1.393
C2: F1 1.393, C3 1.507, H13 1.089, H14 1.088
C3: C2 1.507, N4 1.451, H15 1.092, H16 1.093
N4: C3 1.451, C5 1.274
C5: N4 1.274, C6 1.485, H17 1.089
C6: C5 1.485, C7 1.396, C12 1.396
C7: C6 1.396, C8 1.390, H18 1.080
C8: C7 1.390, C9 1.383, H19 1.080
C9: C8 1.383, F10 1.342, C11 1.383
F10: C9 1.342
C11: C9 1.383, C12 1.389, H20 1.080
C12: C6 1.396, C11 1.389, H21 1.082

Double bond: N4=C5
Aromatic bonds: C6:C7, C6:C12, C7:C8, C8:C9, C9:C11, C11:C12

SMILES: FCC/N=C\c1ccc(F)cc1


atom  x (Å)   y (Å)   z (Å)
C1    -1.733  0.803   1.378
S2    -1.480  0.931   -0.398
O3    -1.610  -0.437  -0.958
C4    0.235   1.373   -0.305
C5    1.267   0.606   -0.661
C6    1.205   -0.829  -1.092
C7    0.828   -1.787  0.011
O8    0.686   -1.490  1.171
H9    -1.068  0.036   1.765
H10   -2.777  0.533   1.521
H11   -1.531  1.771   1.833
H12   0.386   2.399   0.012
H13   2.249   1.056   -0.589
H14   2.173   -1.155  -1.479
H15   0.472   -0.981  -1.885
H16   0.697   -2.830  -0.322

Bonds of each atom but hydrogen, with their lengths:
C1: S2 1.798, H9 1.086, H10 1.088, H11 1.089
S2: C1 1.798, O3 1.484, C4 1.773
O3: S2 1.484
C4: S2 1.773, C5 1.334, H12 1.084
C5: C4 1.334, C6 1.500, H13 1.083
C6: C5 1.500, C7 1.509, H14 1.092, H15 1.091
C7: C6 1.509, O8 1.206, H16 1.103
O8: C7 1.206

Double bonds: S2=O3, C4=C5, C7=O8

SMILES: C[S@](=O)/C=C\CC=O


atom  x (Å)   y (Å)   z (Å)
O1    0.129   -0.132  3.618
C2    -0.286  -0.962  2.854
O3    -1.048  -2.001  3.248
C4    -0.026  -1.012  1.371
C5    0.629   0.236   0.877
C6    0.371   0.849   -0.283
C7    1.092   2.132   -0.550
F8    1.931   2.017   -1.619
F9    0.201   3.111   -0.872
C10   -0.614  0.414   -1.308
C11   -0.701  -1.016  -1.767
C12   -0.146  0.028   -2.688
H13   -1.158  -1.911  4.203
H14   0.611   -1.885  1.201
H15   -0.965  -1.216  0.861
H16   1.357   0.676   1.548
H17   1.681   2.474   0.301
H18   -1.545  0.965   -1.285
H19   -1.681  -1.418  -1.973
H20   0.000   -1.721  -1.347
H21   -0.748  0.352   -3.523
H22   0.918   0.022   -2.864

Bonds of each atom but hydrogen, with their lengths:
O1: C2 1.202
C2: O1 1.202, O3 1.347, C4 1.506
O3: C2 1.347, H13 0.966
C4: C2 1.506, C5 1.494, H14 1.094, H15 1.088
C5: C4 1.494, C6 1.337, H16 1.083
C6: C5 1.337, C7 1.496, C10 1.487
C7: C6 1.496, F8 1.364, F9 1.362, H17 1.090
F8: C7 1.364
F9: C7 1.362
C10: C6 1.487, C11 1.504, C12 1.507, H18 1.082
C11: C10 1.504, C12 1.499, H19 1.079, H20 1.079
C12: C10 1.507, C11 1.499, H21 1.079, H22 1.078

Double bonds: O1=C2, C5=C6

SMILES: O=C(O)C/C=C(/C(F)F)C1CC1